Vibrations, computed (gas phase, harmonic)

COC/C(O)=C\F, C4H7FO2

Harmonic vibrations (cm^-1): 64, 112, 179, 217, 288, 293, 414, 442, 481, 562, 641, 798, 861, 943, 1042, 1130, 1138, 1189, 1224, 1261, 1288, 1317, 1372, 1422, 1480, 1498, 1503, 1518, 1777, 3014, 3053, 3078, 3110, 3151, 3245, 3766
Zero-point energy: 292.3 kJ/mol
Entropy at 298.15 K (vibrations below 60 cm^-1 counted as 60): 363.3 J/(mol K)
Rotational constants (GHz): 3.921, 1.823, 1.477

CCOc1ncc(C(=O)Oc2cnc(C(=O)[C@@H]3CCNC3)cn2)s1, C15H16N4O4S

Harmonic vibrations (cm^-1): 14, 18, 24, 38, 48, 56, 59, 75, 83, 91, 112, 136, 166, 183, 212, 231, 242, 280, 296, 330, 336, 348, 369, 413, 420, 431, 484, 502, 523, 537, 581, 611, 635, 649, 658, 704, 727, 747, 760, 772, 779, 796, 827, 843, 856, 863, 872, 894, 911, 918, 931, 941, 961, 977, 1004, 1018, 1042, 1050, 1057, 1078, 1110, 1124, 1137, 1180, 1185, 1215, 1216, 1220, 1255, 1261, 1273, 1274, 1285, 1305, 1317, 1329, 1335, 1340, 1348, 1362, 1370, 1393, 1406, 1422, 1471, 1489, 1492, 1495, 1500, 1504, 1512, 1515, 1535, 1577, 1592, 1615, 1745, 1797, 3047, 3051, 3052, 3052, 3088, 3100, 3113, 3123, 3130, 3134, 3139, 3158, 3214, 3216, 3236, 3507
Zero-point energy: 809.7 kJ/mol
Entropy at 298.15 K (vibrations below 60 cm^-1 counted as 60): 661.9 J/(mol K)
Rotational constants (GHz): 0.959, 0.062, 0.062

CC(=O)N[C@@](N)(O)Cc1ccc([N+](=O)[O-])cc1, C10H13N3O4

Harmonic vibrations (cm^-1): 28, 38, 47, 51, 68, 87, 99, 150, 212, 228, 275, 293, 305, 317, 377, 393, 418, 421, 452, 477, 488, 509, 529, 578, 633, 639, 653, 683, 703, 728, 770, 822, 849, 852, 875, 886, 900, 936, 979, 987, 997, 1014, 1036, 1049, 1064, 1106, 1132, 1134, 1164, 1199, 1235, 1239, 1284, 1314, 1337, 1350, 1371, 1387, 1406, 1445, 1450, 1480, 1488, 1497, 1535, 1548, 1585, 1650, 1655, 1668, 1714, 3061, 3064, 3120, 3147, 3152, 3184, 3210, 3235, 3237, 3503, 3586, 3615, 3651
Zero-point energy: 622.3 kJ/mol
Entropy at 298.15 K (vibrations below 60 cm^-1 counted as 60): 541.2 J/(mol K)
Rotational constants (GHz): 1.565, 0.184, 0.176

NN[C@@H](N)c1ccccc1N, C7H12N4

Harmonic vibrations (cm^-1): 86, 117, 142, 213, 229, 261, 301, 331, 340, 356, 423, 459, 495, 550, 571, 597, 653, 742, 758, 767, 787, 853, 870, 883, 950, 956, 960, 988, 1020, 1061, 1095, 1165, 1170, 1175, 1181, 1222, 1232, 1282, 1315, 1341, 1356, 1372, 1431, 1493, 1507, 1535, 1632, 1647, 1663, 1670, 1695, 2960, 3166, 3169, 3191, 3209, 3404, 3485, 3489, 3527, 3561, 3587, 3633
Zero-point energy: 522.0 kJ/mol
Entropy at 298.15 K (vibrations below 60 cm^-1 counted as 60): 410.4 J/(mol K)
Rotational constants (GHz): 2.151, 0.753, 0.653